Calculated conformers (isolated molecules, atoms numbered as in the SMILES, hydrogens last, ±0.1 kcal/mol)

C#CN(C)c1cccc(C(=O)N(CC)c2nnns2)c1Cl:

conformer  shape                                                                                                 ΔE (kcal/mol)
1          C2-N3-C5-C6 28°; C8-C9-C10-O11 79°; C9-C10-N12-C13 2°; C10-N12-C13-C14 96°; C10-N12-C15-N16 -179°     0.00
2          C2-N3-C5-C6 28°; C8-C9-C10-O11 -73°; C9-C10-N12-C13 -3°; C10-N12-C13-C14 -94°; C10-N12-C15-N16 179°   0.38
3          C2-N3-C5-C6 29°; C8-C9-C10-O11 96°; C9-C10-N12-C13 -3°; C10-N12-C13-C14 -98°; C10-N12-C15-N16 179°    0.59
4          C2-N3-C5-C6 124°; C8-C9-C10-O11 71°; C9-C10-N12-C13 3°; C10-N12-C13-C14 93°; C10-N12-C15-N16 -178°    0.66
5          C2-N3-C5-C6 127°; C8-C9-C10-O11 -79°; C9-C10-N12-C13 -1°; C10-N12-C13-C14 -96°; C10-N12-C15-N16 179°  1.00

C#CN(C)c1nc(OCCCN2CCc3nocc32)ns1:

conformer  shape                                                                                              ΔE (kcal/mol)
1          C2-N3-C5-N6 176°; N6-C7-O8-C9 -163°; C7-O8-C9-C10 97°; O8-C9-C10-C11 -63°; C9-C10-C11-N12 66°      0.00
2          C2-N3-C5-N6 176°; N6-C7-O8-C9 -171°; C7-O8-C9-C10 175°; O8-C9-C10-C11 -55°; C9-C10-C11-N12 -53°    0.87
3          C2-N3-C5-N6 -176°; N6-C7-O8-C9 -178°; C7-O8-C9-C10 -79°; O8-C9-C10-C11 -167°; C9-C10-C11-N12 -51°  0.98
4          C2-N3-C5-N6 176°; N6-C7-O8-C9 -178°; C7-O8-C9-C10 79°; O8-C9-C10-C11 -175°; C9-C10-C11-N12 -54°    1.96
5          C2-N3-C5-N6 -178°; N6-C7-O8-C9 -2°; C7-O8-C9-C10 -174°; O8-C9-C10-C11 61°; C9-C10-C11-N12 56°      3.09

C#CN(C1CCC1)[C@@](CSC)(O[C@@H]1CCC[C@@H]2C[C@@H]21)S(N)(=O)=O:

conformer  shape                                                                                           ΔE (kcal/mol)
1          C2-N3-C4-C5 -42°; C2-N3-C8-C9 173°; N3-C8-C9-S10 -51°; C8-C9-S10-C11 -131°; N3-C8-O12-C13 179°  0.00
2          C2-N3-C4-C5 64°; C2-N3-C8-C9 83°; N3-C8-C9-S10 178°; C8-C9-S10-C11 121°; N3-C8-O12-C13 45°      0.48
3          C2-N3-C4-C5 -47°; C2-N3-C8-C9 -157°; N3-C8-C9-S10 39°; C8-C9-S10-C11 54°; N3-C8-O12-C13 155°    2.36
4          C2-N3-C4-C5 -51°; C2-N3-C8-C9 -146°; N3-C8-C9-S10 66°; C8-C9-S10-C11 -81°; N3-C8-O12-C13 -172°  4.07